# Geometry and vibrations (calculated, gas phase, Å, at the energy minimum)

## NCSSCc1ccc([N+](=O)[O-])cc1, C8H10N2O2S2

Vibrational wavenumbers, cm⁻¹: 28, 39, 47, 60, 83, 117, 154, 185, 226, 244, 319, 350, 358, 391, 401, 419, 505, 524, 529, 625, 634, 640, 687, 711, 774, 815, 848, 849, 860, 871, 874, 896, 984, 995, 1035, 1115, 1133, 1135, 1147, 1158, 1198, 1229, 1263, 1299, 1333, 1348, 1386, 1388, 1446, 1469, 1477, 1534, 1587, 1648, 1654, 1672, 3058, 3069, 3126, 3141, 3185, 3197, 3234, 3236, 3503, 3592
Zero-point energy: 473 kJ/mol
Entropy at 298.15 K (vibrations below 60 cm^-1 counted as 60): 504.2 J/(mol K)
Rotational constants (GHz): 1.013, 0.304, 0.283

24
NCSSCc1ccc([N+](=O)[O-])cc1 C8H10N2O2S2
C 0.8438 -1.5144 -1.3551
C 1.6018 0.0585 0.2654
H 2.4263 -0.1233 -1.7218
N -1.3769 2.7972 -0.6407
C 0.6563 -0.4227 1.1751
H 2.2529 0.8732 0.5534
H -2.8900 1.3728 -0.5860
C -0.1838 -1.4684 0.7956
H -0.0596 -0.4089 3.1990
C 0.4980 0.2241 2.5127
H 1.4647 0.4616 2.9594
H -0.9201 -1.8414 1.4935
S -2.1654 1.3757 1.6460
C -1.8935 1.5471 -0.1808
S -0.3461 1.8437 2.4107
O 1.7786 -1.6216 -3.4578
O 0.1702 -2.9946 -2.9879
C -0.0979 -2.0224 -0.4764
H -0.7431 -2.8273 -0.7912
C 1.7050 -0.4830 -1.0055
H -1.9660 3.5654 -0.3489
H -1.2396 0.7392 -0.4970
H -0.4535 2.9572 -0.2583
N 0.9381 -2.0876 -2.7033

## Nc1ccc(CSSCc2ccccc2)cc1, C14H15NS2

Vibrational wavenumbers, cm⁻¹: 21, 30, 38, 58, 71, 86, 117, 164, 184, 238, 261, 281, 306, 340, 370, 400, 410, 418, 482, 483, 528, 539, 573, 622, 628, 650, 674, 707, 713, 747, 779, 794, 824, 830, 844, 855, 860, 888, 908, 936, 951, 969, 989, 1006, 1018, 1033, 1050, 1088, 1089, 1139, 1142, 1160, 1174, 1198, 1198, 1224, 1231, 1262, 1265, 1307, 1333, 1342, 1357, 1361, 1464, 1474, 1483, 1489, 1532, 1558, 1631, 1633, 1653, 1656, 1674, 3051, 3072, 3118, 3139, 3167, 3168, 3172, 3174, 3183, 3186, 3189, 3195, 3207, 3568, 3671
Zero-point energy: 676 kJ/mol
Entropy at 298.15 K (vibrations below 60 cm^-1 counted as 60): 543.6 J/(mol K)
Rotational constants (GHz): 0.486, 0.298, 0.205

32
Nc1ccc(CSSCc2ccccc2)cc1 C14H15NS2
C -2.6033 -0.3630 -0.6480
C -1.8569 1.1261 1.1129
H -3.1896 -2.3940 -0.2961
H 5.1684 -1.8057 0.2490
C 4.2320 -1.3191 0.4824
C 1.8209 -0.0727 1.0751
H 4.9264 -0.5279 2.3540
C 1.9529 -0.7806 -0.1191
H -2.1924 2.8096 -1.8036
C 0.7937 -0.8990 -1.0609
C 4.0956 -0.6021 1.6668
H -0.9043 3.5013 1.4822
C -2.2412 -0.1372 0.6775
H -1.5865 1.2816 2.1499
S -0.0277 -2.5020 -0.7203
C -2.9270 -1.7402 -1.1250
C 3.1651 -1.4093 -0.4038
H 2.7766 0.5774 2.8819
S -1.5565 -2.5299 -2.0538
C -2.1983 1.9822 -1.1057
C -2.5785 0.7192 -1.5297
C 2.8873 0.0199 1.9622
H 0.8764 0.4067 1.2997
N -1.4910 3.4827 0.6649
H -3.7500 -1.7397 -1.8419
H 0.0716 -0.1008 -0.9063
H 3.2690 -1.9699 -1.3239
H -2.8458 0.5663 -2.5679
H -2.2456 -0.9621 1.3777
H -1.1337 4.0881 -0.0549
H 1.1159 -0.9068 -2.1001
C -1.8237 2.2007 0.2245

## O=C(O)CCSSCc1ccc(C(F)(F)F)cc1, C11H11F3O2S2

Vibrational wavenumbers, cm⁻¹: 16, 24, 36, 38, 60, 70, 86, 116, 148, 179, 192, 203, 217, 274, 323, 326, 351, 407, 414, 428, 431, 511, 520, 573, 584, 600, 606, 623, 643, 674, 692, 762, 764, 768, 777, 835, 852, 856, 896, 898, 976, 991, 1001, 1037, 1058, 1089, 1122, 1136, 1158, 1169, 1206, 1211, 1226, 1228, 1249, 1263, 1303, 1338, 1349, 1350, 1359, 1387, 1446, 1467, 1474, 1485, 1557, 1628, 1666, 1813, 3053, 3069, 3074, 3123, 3131, 3145, 3183, 3188, 3214, 3214, 3768
Zero-point energy: 548 kJ/mol
Entropy at 298.15 K (vibrations below 60 cm^-1 counted as 60): 576.4 J/(mol K)
Rotational constants (GHz): 0.503, 0.255, 0.204

29
O=C(O)CCSSCc1ccc(C(F)(F)F)cc1 C11H11F3O2S2
H 2.5704 0.0260 0.6146
O 1.0734 2.7440 1.6319
C 1.5109 1.4710 1.7137
H 0.5442 2.9034 2.4240
F -3.2160 -0.1176 2.4801
H 0.4511 0.8851 -0.6264
S 2.1789 0.5024 -2.2552
H -2.8729 0.4110 -1.3317
C 2.2952 1.0705 0.4938
F -2.2456 1.6732 1.7905
C -2.8606 0.5498 1.3785
C 0.8907 -2.2409 -2.0001
H 1.3883 2.3195 -1.0283
C -2.0913 -0.1891 -0.8897
C -0.9678 -1.0433 1.0708
C -0.1666 -1.6315 -1.1332
C -1.9674 -0.2634 0.4912
H 0.6249 -2.1854 -3.0532
H -1.2651 -0.7967 -2.7737
F -3.9819 0.9290 0.7593
H -0.8704 -1.0907 2.1455
O 1.2649 0.7605 2.6534
H 0.7221 -2.3004 0.7059
H 3.2036 1.6705 0.4362
C 1.4608 1.2640 -0.7652
C -1.1898 -0.8757 -1.6979
H 1.0797 -3.2835 -1.7381
C -0.0777 -1.7254 0.2581
S 2.5141 -1.4366 -1.7549

## O=C(O)CSSCBr, C3H5BrO2S2

Vibrational wavenumbers, cm⁻¹: 24, 35, 67, 105, 175, 188, 262, 295, 417, 519, 554, 604, 616, 688, 722, 801, 836, 886, 912, 1125, 1136, 1222, 1231, 1249, 1389, 1443, 1455, 1808, 3089, 3100, 3166, 3192, 3767
Zero-point energy: 222 kJ/mol
Entropy at 298.15 K (vibrations below 60 cm^-1 counted as 60): 425.9 J/(mol K)
Rotational constants (GHz): 1.394, 0.584, 0.492

13
O=C(O)CSSCBr C3H5BrO2S2
H 0.1946 -1.3337 1.1888
H 0.2896 2.0333 -1.6849
H 0.2180 -1.2392 2.9751
C -0.2457 -0.8715 2.0635
H -0.4270 -1.0966 -2.7856
C 0.4025 -0.0953 -1.4474
S -0.8269 1.5558 0.3471
Br -2.1088 -1.4077 2.1151
O 0.9443 -1.0558 -0.9636
C 0.4767 1.3017 -0.9022
H 1.4426 1.4700 -0.4367
O -0.3812 -0.1646 -2.5359
S 0.0213 0.9036 2.0669

## O=C(O)CSSC[C@@H]1CO1, C5H8O3S2

Vibrational wavenumbers, cm⁻¹: 64, 73, 82, 107, 129, 197, 205, 250, 288, 368, 403, 449, 485, 542, 624, 634, 722, 775, 791, 865, 887, 900, 906, 956, 1088, 1100, 1146, 1169, 1179, 1196, 1237, 1264, 1272, 1294, 1378, 1424, 1435, 1464, 1528, 1817, 3062, 3063, 3112, 3129, 3130, 3144, 3212, 3774
Zero-point energy: 349 kJ/mol
Entropy at 298.15 K (vibrations below 60 cm^-1 counted as 60): 438.4 J/(mol K)
Rotational constants (GHz): 1.133, 1.028, 0.628

18
O=C(O)CSSC[C@@H]1CO1 C5H8O3S2
H -2.9177 -1.1135 0.5265
S 1.6683 1.8706 0.1948
C -1.8109 0.3647 0.2641
O -2.5484 -0.4129 1.0783
C 1.6584 -0.8478 -0.2140
C -1.2010 1.4977 1.0557
C 1.6264 0.4550 -0.9576
O 0.5403 -1.1150 0.6323
O -1.7147 0.1686 -0.9175
S -0.2062 2.6357 0.0753
H 0.7170 0.5528 -1.5466
H -0.6023 1.0819 1.8635
H -2.0141 2.0734 1.5012
C 0.7220 -1.9256 -0.5353
H 2.4944 0.5347 -1.6121
H -0.0136 -1.7546 -1.3119
H 0.9944 -2.9535 -0.3355
H 2.6077 -1.1122 0.2388

## O=C(O)CSSCCl, C3H5ClO2S2

Vibrational wavenumbers, cm⁻¹: 31, 36, 70, 108, 179, 196, 268, 328, 418, 520, 554, 614, 679, 687, 758, 801, 871, 886, 913, 1125, 1170, 1232, 1248, 1259, 1388, 1453, 1457, 1808, 3090, 3093, 3167, 3183, 3768
Zero-point energy: 223 kJ/mol
Entropy at 298.15 K (vibrations below 60 cm^-1 counted as 60): 417.1 J/(mol K)
Rotational constants (GHz): 1.638, 0.792, 0.664

13
O=C(O)CSSCCl C3H5ClO2S2
Cl 0.9458 -2.4882 1.8617
H -1.6831 -0.8687 -2.3550
S 1.7385 0.2472 -0.3327
H 0.7293 1.4979 -2.0694
S 1.4298 0.4671 1.6577
C 0.2828 -0.8546 2.0798
H -0.6232 -0.7760 1.4910
H 0.0662 -0.7168 3.1364
C -0.8499 0.3375 -1.1998
H 0.1692 2.0620 -0.4653
O -0.9060 -0.2959 -2.3832
O -1.6756 0.1924 -0.3353
C 0.3761 1.1961 -1.0860